Bond lengths and angles (calculated, gas phase, atoms numbered as in the SMILES, hydrogens last):

NCCS[C@@H]1CO[C@@H](Sc2ccccc2)[C@H]1S:

bond: length (Å)
- N1-C2: 1.458
- C2-C3: 1.517
- C3-S4: 1.817
- S4-C5: 1.806
- C5-C6: 1.525
- C6-O7: 1.435
- O7-C8: 1.409
- C8-S9: 1.832
- S9-C10: 1.772
- C10:C11: 1.394
- C11:C12: 1.390
- C12:C13: 1.390
- C13:C14: 1.393
- C14:C15: 1.390
- C8-C16: 1.534
- C16-S17: 1.806
- C16-C5: 1.526
- C15:C10: 1.397

angle: value (degrees)
- N1-C2-C3: 110.7
- C2-C3-S4: 113.3
- C3-S4-C5: 102.2
- S4-C5-C6: 114.2
- S4-C5-C16: 112.1
- C6-C5-C16: 100.5
- C5-C6-O7: 106.4
- C6-O7-C8: 110.7
- O7-C8-S9: 112.2
- O7-C8-C16: 105.2
- S9-C8-C16: 116.5
- C8-S9-C10: 101.7
- S9-C10-C11: 120.3
- S9-C10-C15: 119.7

NCCS[C@@H]1CO[C@H](Sc2ccccc2)[C@@H]1S:

bond: length (Å)
- N1-C2: 1.463
- C2-C3: 1.520
- C3-S4: 1.809
- S4-C5: 1.799
- C5-C6: 1.524
- C6-O7: 1.429
- O7-C8: 1.423
- C8-S9: 1.802
- S9-C10: 1.768
- C10:C11: 1.395
- C11:C12: 1.390
- C12:C13: 1.391
- C13:C14: 1.391
- C14:C15: 1.391
- C8-C16: 1.532
- C16-S17: 1.821
- C16-C5: 1.534
- C15:C10: 1.396

angle: value (degrees)
- N1-C2-C3: 111.3
- C2-C3-S4: 116.1
- C3-S4-C5: 102.5
- S4-C5-C6: 110.6
- S4-C5-C16: 119.0
- C6-C5-C16: 102.0
- C5-C6-O7: 105.1
- C6-O7-C8: 109.7
- O7-C8-S9: 112.3
- O7-C8-C16: 106.7
- S9-C8-C16: 113.3
- C8-S9-C10: 100.3
- S9-C10-C11: 117.8
- S9-C10-C15: 122.4

NCCS[C@@H]1CO[C@H](Sc2ccccc2)[C@H]1S:

bond: length (Å)
- N1-C2: 1.460
- C2-C3: 1.521
- C3-S4: 1.812
- S4-C5: 1.802
- C5-C6: 1.525
- C6-O7: 1.431
- O7-C8: 1.422
- C8-S9: 1.808
- S9-C10: 1.771
- C10:C11: 1.395
- C11:C12: 1.392
- C12:C13: 1.391
- C13:C14: 1.393
- C14:C15: 1.390
- C8-C16: 1.524
- C16-S17: 1.803
- C16-C5: 1.522
- C15:C10: 1.397

angle: value (degrees)
- N1-C2-C3: 108.8
- C2-C3-S4: 113.4
- C3-S4-C5: 102.5
- S4-C5-C6: 115.3
- S4-C5-C16: 116.9
- C6-C5-C16: 101.4
- C5-C6-O7: 106.0
- C6-O7-C8: 110.1
- O7-C8-S9: 111.9
- O7-C8-C16: 105.8
- S9-C8-C16: 114.9
- C8-S9-C10: 100.2
- S9-C10-C11: 119.5
- S9-C10-C15: 120.6

C[C@@]12CCC[C@@](F)(OC(F)(F)F)O[C@@](O)(Cl)[C@]1(F)CCNC2:

bond: length (Å)
- C1-C2: 1.531
- C2-C3: 1.548
- C3-C4: 1.539
- C4-C5: 1.526
- C5-C6: 1.513
- C6-F7: 1.373
- C6-O8: 1.397
- O8-C9: 1.363
- C9-F10: 1.328
- C9-F11: 1.322
- C9-F12: 1.321
- C6-O13: 1.380
- O13-C14: 1.401
- C14-O15: 1.372
- C14-Cl16: 1.806
- C14-C17: 1.543
- C17-F18: 1.395
- C17-C19: 1.517
- C19-C20: 1.533
- C20-N21: 1.465
- N21-C22: 1.448
- C17-C2: 1.566
- C22-C2: 1.556

angle: value (degrees)
- C1-C2-C3: 110.3
- C1-C2-C17: 110.7
- C1-C2-C22: 107.4
- C3-C2-C17: 116.4
- C3-C2-C22: 104.9
- C17-C2-C22: 106.5
- C2-C3-C4: 121.1
- C3-C4-C5: 117.5
- C4-C5-C6: 113.3
- C5-C6-F7: 110.1
- C5-C6-O8: 106.9
- C5-C6-O13: 115.2
- F7-C6-O8: 109.2
- F7-C6-O13: 109.4